Calculated conformers of Cl[C@@H]1CC[C@@H]2CC[C@@H](Br)C[C@@H]2C1 (isolated molecules, atoms numbered as in the SMILES, hydrogens last, machine-learned potential, ±0.4 kJ/mol):

conformer  shape                                                                                                                     relative energy (kJ/mol)
1          Cl1 on C2 equatorial; C6 on C5 axial; C10 on C11 equatorial; C4 on C5 equatorial; Br9 on C8 equatorial; C12 on C11 axial  0.00
2          Cl1 on C2 axial; C6 on C5 equatorial; C10 on C11 axial; C4 on C5 axial; Br9 on C8 axial; C12 on C11 equatorial            6.22
3          differs in other angles                                                                                                   24.91
4          differs in other angles                                                                                                   27.15